Bond dissociation enthalpy by substituent (calculated, isolated molecules, 298.15 K, machine-learned potential, ±0.6 kcal/mol)

| substituent | molecule | product | bond dissociation enthalpy (kcal/mol) |
| --- | --- | --- | --- |
| methylsulfonyl | COC(=O)N1CCC(S(C)(=O)=O)C1 | COC(=O)N1[CH]C(S(C)(=O)=O)CC1 + [H] | 89.2 |
| chloro | COC(=O)N1CCC(Cl)C1 | COC(=O)N1[CH]C(Cl)CC1 + [H] | 89.4 |
| nitro | COC(=O)N1CCC([N+](=O)[O-])C1 | COC(=O)N1[CH]C([N+](=O)[O-])CC1 + [H] | 89.8 |
| acetyl | COC(=O)N1CCC(C(C)=O)C1 | COC(=O)N1[CH]C(C(C)=O)CC1 + [H] | 90.9 |
| fluoro | COC(=O)N1CCC(F)C1 | COC(=O)N1[CH]C(F)CC1 + [H] | 91.0 |
| formyl | COC(=O)N1CCC(C=O)C1 | COC(=O)N1[CH]C(C=O)CC1 + [H] | 91.3 |
| tert-butyl | COC(=O)N1CCC(C(C)(C)C)C1 | COC(=O)N1[CH]C(C(C)(C)C)CC1 + [H] | 91.5 |
| methoxy | COC(=O)N1CCC(OC)C1 | COC(=O)N1[CH]C(OC)CC1 + [H] | 91.5 |
| methoxycarbonyl | COC(=O)C1CCN(C(=O)OC)C1 | COC(=O)C1[CH]N(C(=O)OC)CC1 + [H] | 91.6 |
| carboxy | COC(=O)N1CCC(C(=O)O)C1 | COC(=O)N1[CH]C(C(=O)O)CC1 + [H] | 91.6 |
| aminomethyl | COC(=O)N1CCC(CN)C1 | COC(=O)N1[CH]C(CN)CC1 + [H] | 91.7 |
| acetoxy | COC(=O)N1CCC(OC(C)=O)C1 | COC(=O)N1[CH]C(OC(C)=O)CC1 + [H] | 91.7 |
| mercapto | COC(=O)N1CCC(S)C1 | COC(=O)N1[CH]C(S)CC1 + [H] | 91.8 |
| acetamido | COC(=O)N1CCC(NC(C)=O)C1 | COC(=O)N1[CH]C(NC(C)=O)CC1 + [H] | 92.0 |
| hydroxymethyl | COC(=O)N1CCC(CO)C1 | COC(=O)N1[CH]C(CO)CC1 + [H] | 92.0 |
| vinyl | C=CC1CCN(C(=O)OC)C1 | C=CC1[CH]N(C(=O)OC)CC1 + [H] | 92.2 |
| H | COC(=O)N1CCCC1 | COC(=O)N1[CH]CCC1 + [H] | 92.2 |
| cyclopropyl | COC(=O)N1CCC(C2CC2)C1 | COC(=O)N1[CH]C(C2CC2)CC1 + [H] | 92.3 |
| methyl | COC(=O)N1CCC(C)C1 | COC(=O)N1[CH]C(C)CC1 + [H] | 92.3 |
| ethynyl | C#CC1CCN(C(=O)OC)C1 | C#CC1[CH]N(C(=O)OC)CC1 + [H] | 93.0 |

| substituent | molecule | product | bond dissociation enthalpy (kcal/mol) |
| --- | --- | --- | --- |
| aminomethyl | CCC(=O)c1cccc(CN)c1 | CCC(=O)c1[c]ccc(CN)c1 + [H] | 111.9 |
| hydroxymethyl | CCC(=O)c1cccc(CO)c1 | CCC(=O)c1[c]ccc(CO)c1 + [H] | 111.9 |
| acetyl | CCC(=O)c1cccc(C(C)=O)c1 | CCC(=O)c1[c]ccc(C(C)=O)c1 + [H] | 111.9 |
| benzyl | CCC(=O)c1cccc(Cc2ccccc2)c1 | CCC(=O)c1[c]ccc(Cc2ccccc2)c1 + [H] | 111.9 |
| carbamoyl | CCC(=O)c1cccc(C(N)=O)c1 | CCC(=O)c1[c]ccc(C(N)=O)c1 + [H] | 112.0 |
| methyl | CCC(=O)c1cccc(C)c1 | CCC(=O)c1[c]ccc(C)c1 + [H] | 112.0 |
| vinyl | C=Cc1cccc(C(=O)CC)c1 | C=Cc1cc[c]c(C(=O)CC)c1 + [H] | 112.0 |
| formyl | CCC(=O)c1cccc(C=O)c1 | CCC(=O)c1[c]ccc(C=O)c1 + [H] | 112.1 |
| cyclopropyl | CCC(=O)c1cccc(C2CC2)c1 | CCC(=O)c1[c]ccc(C2CC2)c1 + [H] | 112.1 |
| methoxycarbonyl | CCC(=O)c1cccc(C(=O)OC)c1 | CCC(=O)c1[c]ccc(C(=O)OC)c1 + [H] | 112.3 |
| acetoxy | CCC(=O)c1cccc(OC(C)=O)c1 | CCC(=O)c1[c]ccc(OC(C)=O)c1 + [H] | 112.4 |
| carboxy | CCC(=O)c1cccc(C(=O)O)c1 | CCC(=O)c1[c]ccc(C(=O)O)c1 + [H] | 112.4 |
| mercapto | CCC(=O)c1cccc(S)c1 | CCC(=O)c1[c]ccc(S)c1 + [H] | 112.4 |
| bromo | CCC(=O)c1cccc(Br)c1 | CCC(=O)c1[c]ccc(Br)c1 + [H] | 112.5 |
| acetamido | CCC(=O)c1cccc(NC(C)=O)c1 | CCC(=O)c1[c]ccc(NC(C)=O)c1 + [H] | 112.5 |
| chloro | CCC(=O)c1cccc(Cl)c1 | CCC(=O)c1[c]ccc(Cl)c1 + [H] | 112.5 |
| methoxy | CCC(=O)c1cccc(OC)c1 | CCC(=O)c1[c]ccc(OC)c1 + [H] | 112.7 |
| amino | CCC(=O)c1cccc(N)c1 | CCC(=O)c1[c]ccc(N)c1 + [H] | 112.7 |
| methylsulfonyl | CCC(=O)c1cccc(S(C)(=O)=O)c1 | CCC(=O)c1[c]ccc(S(C)(=O)=O)c1 + [H] | 112.7 |
| hydroxy | CCC(=O)c1cccc(O)c1 | CCC(=O)c1[c]ccc(O)c1 + [H] | 112.8 |

| substituent | molecule | product | bond dissociation enthalpy (kcal/mol) |
| --- | --- | --- | --- |
| chloro | O=C(O)Cc1cccc(CCl)c1 | O=C(O)Cc1c[c]ccc1 + [CH2]Cl | 100.8 |
| phenoxy | O=C(O)Cc1cccc(COc2ccccc2)c1 | O=C(O)Cc1c[c]ccc1 + [CH2]Oc1ccccc1 | 100.9 |
| acetoxy | CC(=O)OCc1cccc(CC(=O)O)c1 | [CH2]OC(C)=O + O=C(O)Cc1c[c]ccc1 | 101.9 |
| nitro | O=C(O)Cc1cccc(C[N+](=O)[O-])c1 | O=C(O)Cc1c[c]ccc1 + [CH2][N+](=O)[O-] | 102.8 |
| ethyl | CCCc1cccc(CC(=O)O)c1 | [CH2]CC + O=C(O)Cc1c[c]ccc1 | 103.0 |
| H | Cc1cccc(CC(=O)O)c1 | [CH3] + O=C(O)Cc1c[c]ccc1 | 103.3 |
| tert-butyl | CC(C)(C)Cc1cccc(CC(=O)O)c1 | [CH2]C(C)(C)C + O=C(O)Cc1c[c]ccc1 | 104.0 |